## Heats of reaction, computed (isolated molecules, 298.15 K, ±3 kJ/mol)

reaction: ΔH (kJ/mol) | Gibbs energy of reaction (kJ/mol)
CC(=O)ON1CCC(N(C)C)C1 + C (methane) = CC (ethane) + CN(C)C1CCN(OC=O)C1: 37 | 35
CC(=O)ON1CCC(N(C)C)C1 + ClCl (chlorine) = CC(=O)ON1CCC(Cl)(N(C)C)C1 + Cl (hydrogen chloride): -150 | -146
CC(=O)ON1CCC(N(C)C)C1 + ClCl (chlorine) = CC(=O)ON1CCC(N(C)CCl)C1 + Cl (hydrogen chloride): -142 | -139
CC(=O)ON1CCC(O)C1 = CC(=O)ON1CCC(=O)C1 + [H][H] (hydrogen): 60 | 24
CC(=O)ON1CCC(O)C1 + ClCl (chlorine) = CC(=O)ON1CCC(O)(Cl)C1 + Cl (hydrogen chloride): -129 | -126
CC(=O)ON1CCC(O)C1 + C (methane) = CC (ethane) + O=CON1CCC(O)C1: 36 | 36
CC(=O)ON1CCC(O)C1 = CC(=O)ON1C=CCC1 + O (water): 35 | -12
CC(=O)ON1CCC(S)C1 + C (methane) = CC (ethane) + O=CON1CCC(S)C1: 36 | 34
CC(=O)ON1CCC(S)C1 + ClCl (chlorine) = O=C(CCl)ON1CCC(S)C1 + Cl (hydrogen chloride): -99 | -92
CC(=O)ON1CCC(S)C1 + ClCl (chlorine) = CC(=O)ON1CCC(S)C1Cl + Cl (hydrogen chloride): -140 | -137
CC(=O)ON1CCC(c2ccccc2)C1 + ClCl (chlorine) = CC(=O)ON1CCC(c2cccc(Cl)c2)C1 + Cl (hydrogen chloride): -124 | -120
CC(=O)ON1CCC(c2ccccc2)C1 + ClCl (chlorine) = CC(=O)ON1CCC(c2ccccc2Cl)C1 + Cl (hydrogen chloride): -118 | -114
CC(=O)ON1CCC(c2ccccc2)C1 + O[N+](=O)[O-] (nitric acid) = CC(=O)ON1CCC(c2cccc([N+](=O)[O-])c2)C1 + O (water): -129 | -121
CC(=O)ON1CCC(c2ccccc2)C1 + C (methane) = CC (ethane) + O=CON1CCC(c2ccccc2)C1: 39 | 36